Calculated electron affinities of radicals (gas phase, 298.15 K, from a machine-learned potential, ±0.02 eV)

radical,anion,electron affinity (eV)
O=C([N]c1nnns1)C1CCCCCC1,O=C([N-]c1nnns1)C1CCCCCC1,4.040
O=C(Nc1nnns1)[C]1CCCCCC1,O=C(Nc1nnns1)[C-]1CCCCCC1,2.406
[S]c1ncn[nH]1,[S-]c1ncn[nH]1,2.931
SC1=NC=N[N]1,Sc1ncn[n-]1,3.249
C=CC([S])N=C=O,C=CC([S-])N=C=O,2.748
[O]N=C(Br)CS,[O-]N=C(Br)CS,2.451
ON=C(Br)C[S],ON=C(Br)C[S-],2.574
[O]C(=O)C(Cl)(OCCO)S(=O)(=O)c1nc(Cl)ns1,O=C([O-])C(Cl)(OCCO)S(=O)(=O)c1nc(Cl)ns1,5.155
CCC([O])=CC(C)=O,CCC([O-])=CC(C)=O,2.834
COc1ccc(CC(C[O])CO)cc1,COc1ccc(CC(C[O-])CO)cc1,2.737
COC(=O)[CH]C(=O)c1ccc(C(F)(F)F)cc1,COC(=O)[CH-]C(=O)c1ccc(C(F)(F)F)cc1,3.198
CC1=C[N]C(Cc2ccccc2)=N1,Cc1c[n-]c(Cc2ccccc2)n1,2.492